**Conformers of C=C[C@@]1(S)CO[C@@H](CCCc2nnon2)[C@H]2N[C@@H](SC)O[C@@]21Br, calculated (gas phase, atoms numbered as in the SMILES, hydrogens last, machine-learned potential, ±0.004 eV)**

| conformer | shape | ΔE (eV) |
| --- | --- | --- |
| 1 | C1-C2-C3-S4 97°; C2-C3-S4-H27 146°; O6-C7-C8-C9 -76°; C7-C8-C9-C10 67°; C8-C9-C10-C11 62°; C2 on C3 equatorial; S4 on C3 axial; C8 on C7 axial; N17 on C16 equatorial; O21 on C22 equatorial; Br23 on C22 axial | 0.000 |
| 2 | C1-C2-C3-S4 102°; C2-C3-S4-H27 -48°; O6-C7-C8-C9 -158°; C7-C8-C9-C10 -162°; C8-C9-C10-C11 67°; C2 on C3 equatorial; S4 on C3 axial; C8 on C7 axial; N17 on C16 equatorial; O21 on C22 equatorial; Br23 on C22 axial | 0.007 |
| 3 | C1-C2-C3-S4 -104°; C2-C3-S4-H27 -49°; O6-C7-C8-C9 -66°; C7-C8-C9-C10 180°; C8-C9-C10-C11 -178°; C2 on C3 equatorial; S4 on C3 axial; C8 on C7 axial; N17 on C16 equatorial; O21 on C22 equatorial; Br23 on C22 axial | 0.035 |
| 4 | C1-C2-C3-S4 -103°; C2-C3-S4-H27 -47°; O6-C7-C8-C9 -173°; C7-C8-C9-C10 57°; C8-C9-C10-C11 -89°; C2 on C3 equatorial; S4 on C3 axial; C8 on C7 axial; N17 on C16 equatorial; O21 on C22 equatorial; Br23 on C22 axial | 0.073 |
| 5 | C1-C2-C3-S4 -110°; C2-C3-S4-H27 73°; O6-C7-C8-C9 -54°; C7-C8-C9-C10 -56°; C8-C9-C10-C11 -169°; C2 on C3 equatorial; S4 on C3 axial; C8 on C7 axial; N17 on C16 equatorial; O21 on C22 equatorial; Br23 on C22 axial | 0.129 |